# Calculated bonds broken and formed (gas phase, 298.15 K, bond dissociation enthalpies in kcal/mol, ±0.4 kcal/mol)

N#CCC=CCl + C → CC=CCl + CC#N; broken C-C in N#CCC=CCl 93.9, C-H in C 104.7; formed C-C in CC=CCl 103.2, C-H in CC#N 96.3; ΔH 198.6 - 199.5 = -0.9 kcal/mol

ClC1C2CC12 + ClCl → ClC1C2CC12Cl + Cl; broken C-H in ClC1C2CC12 112.2, Cl-Cl in ClCl 57.8; formed C-Cl in ClC1C2CC12Cl 93.2, H-Cl in Cl 103.0; ΔH 170.0 - 196.2 = -26.2 kcal/mol

C=CCOCOC(C)=O + Cl → C=CCl + COCOC(C)=O; broken C-C in C=CCOCOC(C)=O 97.5, Cl-H in Cl 103.0; formed C-Cl in C=CCl 94.6, C-H in COCOC(C)=O 97.0; ΔH 200.5 - 191.6 = 8.9 kcal/mol

CC(C)C=CP + Br → CC(Br)C=CP + C; broken C-C in CC(C)C=CP 73.1, Br-H in Br 87.2; formed C-Br in CC(Br)C=CP 55.5, C-H in C 104.7; ΔH 160.3 - 160.2 = 0.1 kcal/mol

Cc1nncn1C(N)=O + ClCl → Cl + Cc1nnc(Cl)n1C(N)=O; broken H-C in Cc1nncn1C(N)=O 115.9, Cl-Cl in ClCl 57.8; formed H-Cl in Cl 103.0, C-Cl in Cc1nnc(Cl)n1C(N)=O 95.6; ΔH 173.7 - 198.6 = -24.9 kcal/mol

CN=C(C)[SiH3] + CCl → C + CN=C([SiH3])CCl; broken H-C in CN=C(C)[SiH3] 89.3, C-Cl in CCl 83.6; formed H-C in C 104.7, C-Cl in CN=C([SiH3])CCl 72.4; ΔH 172.9 - 177.1 = -4.2 kcal/mol